Tautomeric equilibria, computed (gas phase, 298.15 K, machine-learned potential, ±2 kJ/mol):

tautomer A	tautomer B	ΔH (A to B) (kJ/mol)	ΔG (A to B) (kJ/mol)
COC(O)C(=O)OCC1CC1	COC(=O)C(O)OCC1CC1	-0.2	-1.0
COC(O)C(=O)OCC1CC1	COC(O)=C(O)OCC1CC1	123.1	122.1
COC(O)C(=O)OCCO	COC(=O)C(O)OCCO	-6.0	-3.3
COC(O)C(=O)OCCO	COC(O)=C(O)OCCO	121.7	122.4
COC(O)C(=O)OCCc1ccccc1	COC(=O)C(O)OCCc1ccccc1	1.7	-0.9
COC(O)C(=O)OCCc1ccccc1	COC(O)=C(O)OCCc1ccccc1	122.1	121.0